**Calculated reaction energies (gas phase, 298.15 K, ±3 kJ/mol)**

| reaction | type | ΔH (kJ/mol) |
| --- | --- | --- |
| NS(=O)(=O)c1ncn[nH]1 + O[N+](=O)[O-] ⇌ NS(=O)(=O)c1nc([N+](=O)[O-])n[nH]1 + O | nitration of the aromatic ring with nitric acid | -82.9 |
| OC(Cc1ccccc1)c1ccc(F)cc1 + ClCl ⇌ OC(c1ccc(F)cc1)C(Cl)c1ccccc1 + Cl | chlorination of a saturated carbon | -126.9 |